Tautomers, calculated (gas phase, 298.15 K, ±0.7 kcal/mol)

tautomer A: tautomer B, ΔH (A to B) (kcal/mol), ΔG (A to B) (kcal/mol)
CC(=O)Oc1nc2cc(CO)ccc2[nH]1: CC(=O)Oc1nc2ccc(CO)cc2[nH]1, 0.1, 0.0
C=C(O)Oc1nc2cc(CO)ccc2[nH]1: CC(=O)Oc1nc2ccc(CO)cc2[nH]1, -21.5, -22.2
C=C(O)Oc1nc2ccc(CO)cc2[nH]1: CC(=O)Oc1nc2ccc(CO)cc2[nH]1, -20.9, -21.8
C=C(O)Oc1nc2cc(Cl)ccc2[nH]1: CC(=O)Oc1nc2ccc(Cl)cc2[nH]1, -21.8, -22.5
C=C(O)Oc1nc2ccc(Cl)cc2[nH]1: CC(=O)Oc1nc2ccc(Cl)cc2[nH]1, -21.8, -22.5
CC(=O)Oc1nc2cc(Cl)ccc2[nH]1: CC(=O)Oc1nc2ccc(Cl)cc2[nH]1, 0.0, -0.1
CC(=O)Oc1nc2cc(F)ccc2[nH]1: CC(=O)Oc1nc2ccc(F)cc2[nH]1, 0.0, 0.0
C=C(O)Oc1nc2ccc(F)cc2[nH]1: CC(=O)Oc1nc2ccc(F)cc2[nH]1, -21.8, -22.5
C=C(O)Oc1nc2cc(F)ccc2[nH]1: CC(=O)Oc1nc2ccc(F)cc2[nH]1, -21.7, -22.4
C=C(O)Oc1nc2ccc(N)cc2[nH]1: CC(=O)Oc1nc2ccc(N)cc2[nH]1, -21.2, -22.0
CC(=O)Oc1nc2cc(N)ccc2[nH]1: CC(=O)Oc1nc2ccc(N)cc2[nH]1, -0.2, -0.2
C=C(O)Oc1nc2cc(N)ccc2[nH]1: CC(=O)Oc1nc2ccc(N)cc2[nH]1, -20.9, -21.7
CC(=O)Oc1nc2cc(S(C)(=O)=O)ccc2[nH]1: CC(=O)Oc1nc2ccc(S(C)(=O)=O)cc2[nH]1, -0.2, -0.3
C=C(O)Oc1nc2cc(S(C)(=O)=O)ccc2[nH]1: CC(=O)Oc1nc2ccc(S(C)(=O)=O)cc2[nH]1, -21.8, -22.5
C=C(O)Oc1nc2ccc(S(C)(=O)=O)cc2[nH]1: CC(=O)Oc1nc2ccc(S(C)(=O)=O)cc2[nH]1, -22.1, -22.8
CC(=O)c1ccc2[nH]c(C(=O)O)nc2c1: CC(=O)c1ccc2nc(C(=O)O)[nH]c2c1, 0.3, 0.3
CC(=O)c1ccc2c(c1)=NC(=C(O)O)N=2: CC(=O)c1ccc2nc(C(=O)O)[nH]c2c1, -26.8, -26.9
C=C(O)C1C=CC2=NC(C(=O)O)=NC2=C1: CC(=O)c1ccc2nc(C(=O)O)[nH]c2c1, -52.6, -52.5
CC(=O)C1C=CC2=NC(C(=O)O)=NC2=C1: CC(=O)c1ccc2nc(C(=O)O)[nH]c2c1, -41.3, -40.6
C=C(O)c1ccc2nc(C(=C)O)[nH]c2c1: CC(=O)c1ccc2nc(C(C)=O)[nH]c2c1, -23.6, -24.6
C=C(O)c1ccc2c(c1)=NC(=C(C)O)N=2: CC(=O)c1ccc2nc(C(C)=O)[nH]c2c1, -35.6, -36.4
C=C(O)c1ccc2nc(C(C)=O)[nH]c2c1: CC(=O)c1ccc2nc(C(C)=O)[nH]c2c1, -12.3, -12.5
C=C(O)C1=Nc2cc(=C(C)O)ccc2=N1: CC(=O)c1ccc2nc(C(C)=O)[nH]c2c1, -39.3, -39.8
CC(=O)c1ccc2c(c1)NC(=C(C)C)N2: CC(=O)c1ccc2nc(C(C)C)[nH]c2c1, -19.9, -18.4
CC(=O)c1ccc2[nH]c(C(C)C)nc2c1: CC(=O)c1ccc2nc(C(C)C)[nH]c2c1, -0.1, 0.0
CC(=O)C1C=CC2=NC(C(C)C)=NC2=C1: CC(=O)c1ccc2nc(C(C)C)[nH]c2c1, -34.9, -34.3
C=C(O)c1ccc2[nH]c(C(C)C)nc2c1: CC(=O)c1ccc2nc(C(C)C)[nH]c2c1, -13.8, -14.0